Bond dissociation enthalpy by substituent (calculated, isolated molecules, 298.15 K, ±2 kJ/mol)

| substituent | molecule | product | bond dissociation enthalpy (kJ/mol) |
| --- | --- | --- | --- |
| methylthio | CSc1cccc(CCCN)c1 | CSc1c[c]ccc1 + [CH2]CCN | 428.7 |
| dimethylamino | CN(C)c1cccc(CCCN)c1 | CN(C)c1c[c]ccc1 + [CH2]CCN | 431.1 |
| H | NCCCc1ccccc1 | [CH2]CCN + [c]1ccccc1 | 431.8 |
| aminomethyl | NCCCc1cccc(CN)c1 | [CH2]CCN + NCc1c[c]ccc1 | 432.2 |
| vinyl | C=Cc1cccc(CCCN)c1 | C=Cc1c[c]ccc1 + [CH2]CCN | 432.6 |
| chloro | NCCCc1cccc(Cl)c1 | [CH2]CCN + Clc1c[c]ccc1 | 435.0 |
| acetyl | CC(=O)c1cccc(CCCN)c1 | CC(=O)c1c[c]ccc1 + [CH2]CCN | 435.0 |
| carbamoyl | NCCCc1cccc(C(N)=O)c1 | [CH2]CCN + NC(=O)c1c[c]ccc1 | 435.3 |
| acetamido | CC(=O)Nc1cccc(CCCN)c1 | CC(=O)Nc1c[c]ccc1 + [CH2]CCN | 435.3 |
| formyl | NCCCc1cccc(C=O)c1 | [CH2]CCN + O=Cc1c[c]ccc1 | 435.5 |
| cyano | N#Cc1cccc(CCCN)c1 | N#Cc1c[c]ccc1 + [CH2]CCN | 439.0 |
| nitro | NCCCc1cccc([N+](=O)[O-])c1 | [CH2]CCN + O=[N+]([O-])c1c[c]ccc1 | 439.1 |